Computed bonds broken and formed (gas phase, 298.15 K, bond dissociation enthalpies in kJ/mol, ±2 kJ/mol)

NCC(Cl)CF + ClCl → FCC(Cl)CCl + NCl; broken C-N in NCC(Cl)CF 366.5, Cl-Cl in ClCl 242.0; formed C-Cl in FCC(Cl)CCl 351.9, N-Cl in NCl 256.4; ΔH 608.5 - 608.3 = 0.2 kJ/mol

CC(=O)CC(N)C#N + N → NN + CC(=O)CCC#N; broken N-C in CC(=O)CC(N)C#N 327.6, N-H in N 448.6; formed N-N in NN 273.5, C-H in CC(=O)CCC#N 390.9; ΔH 776.2 - 664.4 = 111.8 kJ/mol